Isomers (calculated, isolated molecules, 298.15 K, machine-learned potential, ±0.2 kcal/mol)

**C9H10BrFN2O3**

| isomer | ΔH relative to the lowest isomer listed (kcal/mol) |
| --- | --- |
| CN[C@@]1(OC)c2c([nH]c(C(=O)O)c2F)[C@H]1Br | 0.0 |
| CN[C@@]1(OC)c2c([nH]c(C(=O)O)c2F)[C@@H]1Br | 1.1 |

**C9H8O2**

| isomer | ΔH relative to the lowest isomer listed (kcal/mol) |
| --- | --- |
| C#CCCC(=O)/C=C(\O)C#C | 0.0 |
| C#CCCC(=O)/C=C(/O)C#C | 9.4 |